Computed electron affinities of radicals (gas phase, 298.15 K, ±3 kJ/mol):

radical                                     anion                                        electron affinity (kJ/mol)
CC(C)c1occc1[NH]                            CC(C)c1occc1[NH-]                            101
CC(C)n1cncc1[N]Cc1ccc(N(N)B(O)O)cc1         CC(C)n1cncc1[N-]Cc1ccc(N(N)B(O)O)cc1         154
CC(C)n1ccc([S])c1                           CC(C)n1ccc([S-])c1                           161
CC(C)c1scnc1[S]                             CC(C)c1scnc1[S-]                             231
CC(C)n1cncc1NCc1ccc(N(N)B([O])O)cc1         CC(C)n1cncc1NCc1ccc(N(N)B([O-])O)cc1         281
CC(C)n1c([NH])nnc1S(=O)(=O)Nc1nnc(C(N)O)o1  CC(C)n1c([NH-])nnc1S(=O)(=O)Nc1nnc(C(N)O)o1  298
CC(C)n1c(N)nnc1S(=O)(=O)Nc1nnc(C([NH])O)o1  CC(C)n1c(N)nnc1S(=O)(=O)Nc1nnc(C([NH-])O)o1  302
CC(C)n1c(N)nnc1S(=O)(=O)Nc1nnc(C(N)[O])o1   CC(C)n1c(N)nnc1S(=O)(=O)Nc1nnc(C(N)[O-])o1   365
CC(C)c1nsnc1S([NH])(=O)=O                   CC(C)c1nsnc1S([NH-])(=O)=O                   373
CC(C)n1c(N)nnc1S(=O)(=O)[N]c1nnc(C(N)O)o1   CC(C)n1c(N)nnc1S(=O)(=O)[N-]c1nnc(C(N)O)o1   390